# Conformers (calculated, gas phase, atoms numbered as in the SMILES, hydrogens last, machine-learned potential, ±0.4 kJ/mol)

## O=C(O)C/N=C/C=C/c1ccc([N+](=O)[O-])cc1

conformer	shape	energy above the lowest (kJ/mol)
1	O1-C2-O3-H18 -178°; O1-C2-C4-N5 167°; C2-C4-N5-C6 -143°; N5-C6-C7-C8 179°; C7-C8-C9-C10 175°; hydrogen bond O3-H···N5 1.97 Å	0.00
2	O1-C2-O3-H18 180°; O1-C2-C4-N5 -179°; C2-C4-N5-C6 177°; N5-C6-C7-C8 -180°; C7-C8-C9-C10 177°; hydrogen bond O3-H···N5 1.93 Å	2.03
3	O1-C2-O3-H18 -1°; O1-C2-C4-N5 -29°; C2-C4-N5-C6 86°; N5-C6-C7-C8 179°; C7-C8-C9-C10 2°	4.41
4	O1-C2-O3-H18 -1°; O1-C2-C4-N5 142°; C2-C4-N5-C6 116°; N5-C6-C7-C8 180°; C7-C8-C9-C10 4°	6.06

## O=C(O)C/N=C/C=C\c1ccc([N+](=O)[O-])cc1

conformer	shape	energy above the lowest (kJ/mol)
1	O1-C2-O3-H18 1°; O1-C2-C4-N5 26°; C2-C4-N5-C6 -72°; N5-C6-C7-C8 -164°; C7-C8-C9-C10 -144°	0.00
2	O1-C2-O3-H18 -178°; O1-C2-C4-N5 167°; C2-C4-N5-C6 -143°; N5-C6-C7-C8 -177°; C7-C8-C9-C10 -138°; hydrogen bond O3-H···N5 1.97 Å	1.71
3	O1-C2-O3-H18 1°; O1-C2-C4-N5 28°; C2-C4-N5-C6 -80°; N5-C6-C7-C8 177°; C7-C8-C9-C10 139°	6.56
4	O1-C2-O3-H18 -1°; O1-C2-C4-N5 136°; C2-C4-N5-C6 110°; N5-C6-C7-C8 172°; C7-C8-C9-C10 -42°	6.65

## O=C(O)C/N=C\C=C\c1ccc([N+](=O)[O-])cc1

conformer	shape	energy above the lowest (kJ/mol)
1	O1-C2-O3-H18 180°; O1-C2-C4-N5 -179°; C2-C4-N5-C6 178°; N5-C6-C7-C8 -180°; C7-C8-C9-C10 -177°; hydrogen bond O3-H···N5 1.92 Å	0.00
2	O1-C2-O3-H18 -1°; O1-C2-C4-N5 -28°; C2-C4-N5-C6 76°; N5-C6-C7-C8 177°; C7-C8-C9-C10 -16°	7.36
3	O1-C2-O3-H18 1°; O1-C2-C4-N5 28°; C2-C4-N5-C6 -76°; N5-C6-C7-C8 -179°; C7-C8-C9-C10 4°	7.54
4	O1-C2-O3-H18 -2°; O1-C2-C4-N5 92°; C2-C4-N5-C6 -80°; N5-C6-C7-C8 180°; C7-C8-C9-C10 -165°	9.49
5	O1-C2-O3-H18 -2°; O1-C2-C4-N5 89°; C2-C4-N5-C6 -81°; N5-C6-C7-C8 -178°; C7-C8-C9-C10 14°	9.52

## CC(=O)NCCN=[N+]=[N-]

conformer	shape	energy above the lowest (kJ/mol)
1	C1-C2-N4-C5 -175°; C2-N4-C5-C6 72°; N4-C5-C6-N7 60°; C5-C6-N7-N8 -87°	0.00
2	C1-C2-N4-C5 -175°; C2-N4-C5-C6 79°; N4-C5-C6-N7 63°; C5-C6-N7-N8 -169°	1.65
3	C1-C2-N4-C5 175°; C2-N4-C5-C6 -81°; N4-C5-C6-N7 -63°; C5-C6-N7-N8 175°	1.68
4	C1-C2-N4-C5 173°; C2-N4-C5-C6 -77°; N4-C5-C6-N7 -63°; C5-C6-N7-N8 173°	1.74